Distorted molecules, calculated positions (Å) and forces (kcal/mol/Å, ±0.2). Atoms in the order of the SMILES, hydrogens last

C[S@@](=O)c1cccc(CCC#N)c1:

Energy above the relaxed shape: 12.1 kcal/mol

atom x y z Fx Fy Fz
C1 -0.662 -1.558 -2.677 -0.1 0.2 0.0
S2 -2.135 -1.394 -1.656 0.2 0.0 -0.1
O3 -2.642 -2.766 -1.422 0.0 -0.1 0.1
C4 -1.260 -0.897 -0.174 0.3 0.5 -0.6
C5 -1.114 -1.813 0.855 0.6 0.0 1.2
C6 -0.419 -1.427 1.999 -0.2 0.8 -1.4
C7 0.118 -0.148 2.093 0.0 0.3 -0.1
C8 -0.044 0.775 1.057 -2.6 4.0 -2.8
C9 0.598 2.133 1.123 -43.3 50.6 -37.4
C10 1.997 2.134 0.483 -4.0 4.1 -2.7
C11 1.943 1.743 -0.926 0.2 0.2 0.9
N12 1.850 1.422 -2.033 -0.1 -0.2 -0.9
C13 -0.757 0.395 -0.075 -0.3 -1.6 -0.4
H14 -0.137 -0.605 -2.728 -0.1 0.2 0.0
H15 -0.032 -2.325 -2.231 0.1 -0.3 0.1
H16 -0.998 -1.864 -3.665 -0.1 -0.1 -0.1
H17 -1.543 -2.800 0.746 -0.2 -0.2 -0.1
H18 -0.296 -2.124 2.814 0.1 -0.4 0.6
H19 0.662 0.142 2.982 0.2 0.2 0.7
H20 0.704 2.452 2.158 -2.4 3.2 -1.3
H21 -0.150 3.014 0.510 51.7 -60.4 42.6
H22 2.649 1.435 1.004 -0.1 -1.1 1.2
H23 2.446 3.125 0.549 0.1 -0.3 0.1
H24 -0.904 1.099 -0.885 0.0 0.2 0.4

CC(=O)O[C@@H]1CCC=C1C1CCC1:

Energy above the relaxed shape: 13.0 kcal/mol

atom x y z Fx Fy Fz
C1 -2.975 -2.488 0.944 30.5 26.1 -69.0
C2 -1.598 -2.017 1.305 52.6 -39.1 79.2
O3 -0.845 -2.588 2.118 -35.5 5.6 -34.9
O4 -1.234 -0.866 0.818 -32.4 35.7 -50.9
C5 0.058 -0.306 1.052 2.0 -16.3 25.8
C6 0.108 0.350 2.432 -36.7 -12.3 18.3
C7 0.946 1.564 2.259 29.2 52.3 12.0
C8 0.906 1.836 0.780 -8.0 -20.6 -6.8
C9 0.387 0.798 0.096 2.0 2.4 19.9
C10 0.239 0.595 -1.344 21.3 14.6 -11.8
C11 1.100 -0.484 -2.044 7.6 -22.5 2.5
C12 1.192 0.428 -3.251 17.2 16.0 -30.0
C13 0.891 1.638 -2.323 -47.0 -14.7 -14.2
H14 -2.939 -2.712 -0.172 -4.5 5.5 29.2
H15 -3.236 -3.367 1.442 -9.0 -23.8 22.8
H16 -3.640 -1.651 1.056 -12.2 1.9 5.1
H17 0.742 -1.150 0.998 7.5 0.1 -3.2
H18 -0.938 0.645 2.712 17.7 -6.2 -8.6
H19 0.445 -0.331 3.214 1.2 1.0 -3.7
H20 0.646 2.490 2.834 -0.2 -25.6 -9.7
H21 1.984 1.380 2.602 -7.2 1.0 -7.2
H22 1.273 2.723 0.306 4.6 8.2 -0.8
H23 -0.795 0.431 -1.583 -13.0 -1.1 -6.0
H24 2.094 -0.594 -1.573 -11.7 1.7 -0.7
H25 0.676 -1.483 -2.223 1.9 7.1 6.5
H26 0.397 0.243 -3.993 3.2 3.3 11.1
H27 2.147 0.465 -3.827 -13.8 -2.6 11.9
H28 1.786 2.023 -1.891 13.7 11.3 4.8
H29 0.199 2.419 -2.717 18.8 -9.3 8.4

FC(F)(F)[C@@H]1CC[C@H]1C1CCC1:

Energy above the relaxed shape: 129.1 kcal/mol

atom x y z Fx Fy Fz
F1 2.296 -0.595 -2.936 21.5 -17.4 -40.0
C2 1.480 0.071 -2.136 -111.4 -126.2 -76.5
F3 2.106 0.935 -1.615 113.1 148.3 110.8
F4 0.536 0.678 -2.863 -17.6 8.3 -34.5
C5 0.818 -0.915 -1.283 -8.5 9.2 96.0
C6 -0.167 -1.954 -1.731 38.8 -56.7 -85.1
C7 -1.018 -1.611 -0.629 -132.2 -134.0 145.2
C8 -0.340 -0.437 -0.246 -8.9 177.1 -83.6
C9 -0.103 0.228 1.134 -86.6 64.7 -141.4
C10 0.543 1.577 1.242 53.6 34.9 18.0
C11 -0.394 1.717 2.537 57.4 145.8 -2.6
C12 -1.258 0.792 1.894 116.5 -195.3 152.1
H13 1.522 -1.317 -0.598 28.4 -15.0 6.7
H14 -0.523 -1.565 -2.672 -15.2 -4.6 -10.5
H15 0.185 -3.067 -1.944 -15.3 54.9 16.0
H16 -2.218 -1.636 -0.626 60.5 3.9 -12.2
H17 -0.852 -2.401 0.388 -4.8 33.1 -63.5
H18 -0.957 0.431 -0.865 35.0 -34.9 24.5
H19 0.454 -0.474 1.421 97.8 -121.1 106.0
H20 0.226 2.342 0.412 20.3 -34.5 35.6
H21 1.691 1.544 1.531 -50.3 10.8 -27.6
H22 -0.713 2.837 2.562 0.9 -44.2 10.8
H23 0.153 1.532 3.463 -9.3 -13.5 -5.1
H24 -1.960 1.101 1.424 -184.5 101.9 -148.5
H25 -1.737 0.014 2.508 0.7 4.6 9.4

CSC/C(=N/O)c1ccc(C#N)cc1:

Energy above the relaxed shape: 114.5 kcal/mol

atom x y z Fx Fy Fz
C1 -1.242 1.041 -3.083 89.4 -114.2 -105.8
S2 -1.892 -0.328 -2.231 -10.6 22.1 60.5
C3 -2.097 0.707 -0.567 26.0 -41.2 9.3
C4 -0.634 1.060 0.047 -206.8 207.2 -130.5
N5 -0.424 2.374 -0.159 9.1 -73.9 23.2
O6 0.793 2.739 0.445 -1.8 -27.7 0.1
C7 0.023 0.116 0.587 221.5 -114.0 25.5
C8 1.395 -0.078 0.222 -12.1 -57.0 37.7
C9 2.098 -1.223 0.758 40.6 82.3 -68.2
C10 1.464 -1.981 1.656 13.0 -100.6 67.0
C11 2.261 -3.113 2.246 60.1 -29.1 43.0
N12 3.048 -3.839 2.808 -75.6 60.4 -53.2
C13 0.112 -1.827 2.082 119.3 -28.1 -29.7
C14 -0.392 -0.836 1.394 -244.1 14.4 111.4
H15 -0.312 1.429 -2.779 27.2 3.4 19.4
H16 -0.964 0.573 -4.274 -19.2 30.8 76.3
H17 -1.849 1.779 -3.250 -87.2 91.7 -17.1
H18 -2.739 0.034 0.109 27.4 26.3 -20.7
H19 -2.586 1.652 -0.766 -4.5 -1.2 -6.4
H20 0.804 3.654 0.264 4.8 36.8 -4.4
H21 1.834 0.506 -0.515 18.4 25.6 -22.5
H22 3.199 -1.342 0.428 -48.8 -3.7 18.4
H23 -0.239 -2.474 2.828 -23.7 -8.9 14.7
H24 -1.653 -0.680 1.932 77.7 -1.4 -48.2